Electron affinities of radicals (computed, gas phase, 298.15 K, ±0.02 eV)

radical: anion | electron affinity (eV)
CCC1CCCC(CC)[N]1: CCC1CCCC(CC)[N-]1 | 1.024